## Bond lengths and angles, computed (isolated molecules, atoms numbered as in the SMILES, hydrogens last)

### Fc1ccc(CC=S)cc1

| bond | length (Å) |
| --- | --- |
| F1-C2 | 1.343 |
| C2:C3 | 1.384 |
| C3:C4 | 1.389 |
| C4:C5 | 1.395 |
| C5-C6 | 1.510 |
| C6-C7 | 1.500 |
| C7=S8 | 1.614 |
| C5:C9 | 1.393 |
| C9:C10 | 1.391 |
| C10:C2 | 1.382 |

| angle | value (degrees) |
| --- | --- |
| F1-C2-C3 | 118.8 |
| F1-C2-C10 | 118.9 |
| C3-C2-C10 | 122.3 |
| C2-C3-C4 | 118.4 |
| C3-C4-C5 | 121.0 |
| C4-C5-C6 | 119.9 |
| C4-C5-C9 | 118.9 |
| C6-C5-C9 | 121.2 |
| C5-C6-C7 | 110.0 |
| C6-C7-S8 | 125.6 |
| C5-C9-C10 | 121.0 |
| C9-C10-C2 | 118.4 |

### N#C[C@@](O)(C[C@@H]1CO1)c1ccco1

| bond | length (Å) |
| --- | --- |
| N1#C2 | 1.156 |
| C2-C3 | 1.481 |
| C3-O4 | 1.407 |
| C3-C5 | 1.540 |
| C5-C6 | 1.502 |
| C6-C7 | 1.460 |
| C7-O8 | 1.433 |
| C3-C9 | 1.503 |
| C9:C10 | 1.353 |
| C10:C11 | 1.434 |
| C11:C12 | 1.353 |
| C12:O13 | 1.363 |
| O8-C6 | 1.443 |
| O13:C9 | 1.361 |

| angle | value (degrees) |
| --- | --- |
| N1-C2-C3 | 177.5 |
| C2-C3-O4 | 106.9 |
| C2-C3-C5 | 108.1 |
| C2-C3-C9 | 109.4 |
| O4-C3-C5 | 111.5 |
| O4-C3-C9 | 109.8 |
| C5-C3-C9 | 111.1 |
| C3-C5-C6 | 111.1 |
| C5-C6-C7 | 121.2 |
| C5-C6-O8 | 115.1 |
| C7-C6-O8 | 59.1 |
| C6-C7-O8 | 59.8 |
| C7-O8-C6 | 61.0 |
| C3-C9-C10 | 132.3 |

### N/C=C(/c1ccc([N+](=O)[O-])cc1)C1CC1

| bond | length (Å) |
| --- | --- |
| N1-C2 | 1.377 |
| C2=C3 | 1.350 |
| C3-C4 | 1.469 |
| C4:C5 | 1.404 |
| C5:C6 | 1.385 |
| C6:C7 | 1.388 |
| C7-N8 | 1.462 |
| N8=O9 | 1.224 |
| N8-O10 | 1.224 |
| C7:C11 | 1.386 |
| C11:C12 | 1.386 |
| C3-C13 | 1.490 |
| C13-C14 | 1.501 |
| C14-C15 | 1.500 |
| C12:C4 | 1.402 |
| C15-C13 | 1.515 |

| angle | value (degrees) |
| --- | --- |
| N1-C2-C3 | 124.6 |
| C2-C3-C4 | 120.5 |
| C2-C3-C13 | 119.4 |
| C4-C3-C13 | 119.9 |
| C3-C4-C5 | 122.0 |
| C3-C4-C12 | 120.2 |
| C5-C4-C12 | 117.9 |
| C4-C5-C6 | 121.4 |
| C5-C6-C7 | 118.8 |
| C6-C7-N8 | 119.1 |
| C6-C7-C11 | 121.7 |
| N8-C7-C11 | 119.1 |
| C7-N8-O9 | 117.8 |
| C7-N8-O10 | 117.8 |

### N/C=C(\c1ccc([N+](=O)[O-])cc1)C1CC1

| bond | length (Å) |
| --- | --- |
| N1-C2 | 1.389 |
| C2=C3 | 1.348 |
| C3-C4 | 1.475 |
| C4:C5 | 1.403 |
| C5:C6 | 1.387 |
| C6:C7 | 1.386 |
| C7-N8 | 1.465 |
| N8=O9 | 1.223 |
| N8-O10 | 1.223 |
| C7:C11 | 1.387 |
| C11:C12 | 1.386 |
| C3-C13 | 1.490 |
| C13-C14 | 1.501 |
| C14-C15 | 1.502 |
| C12:C4 | 1.403 |
| C15-C13 | 1.512 |

| angle | value (degrees) |
| --- | --- |
| N1-C2-C3 | 127.9 |
| C2-C3-C4 | 123.0 |
| C2-C3-C13 | 120.5 |
| C4-C3-C13 | 116.6 |
| C3-C4-C5 | 121.5 |
| C3-C4-C12 | 120.4 |
| C5-C4-C12 | 118.0 |
| C4-C5-C6 | 121.3 |
| C5-C6-C7 | 118.7 |
| C6-C7-N8 | 119.0 |
| C6-C7-C11 | 121.9 |
| N8-C7-C11 | 119.1 |
| C7-N8-O9 | 117.7 |
| C7-N8-O10 | 117.7 |